Isomers (calculated, isolated molecules, 298.15 K):

C12H18F4N4 (±0.3 kcal/mol)

isomer	relative enthalpy (kcal/mol)
C=CC[C@H](F)N(C)c1cnn(C(C)(C)[C@@H](F)C(F)F)n1	0.5
C=CC[C@H](F)N(C)c1cnn(C(C)(C)[C@H](F)C(F)F)n1	0.0

C2H7ClOSi (±0.2 kcal/mol)

isomer	relative enthalpy (kcal/mol)
O[C@H]([SiH3])CCl	64.1
OC[C@H]([SiH3])Cl	62.4
OC[SiH2]CCl	61.6
O[C@H](Cl)C[SiH3]	56.6
[SiH3]OCCCl	40.7
CCO[SiH2]Cl	0.0

C18H26ClN (±0.3 kcal/mol)

isomer	relative enthalpy (kcal/mol)
CC(C)[C@]12CCNC[C@H]1[C@@H](Cc1ccccc1)[C@@H](Cl)C2	2.9
CC(C)[C@]12CCNC[C@H]1[C@H](Cc1ccccc1)[C@H](Cl)C2	1.6
CC(C)[C@]12CCNC[C@H]1[C@@H](Cc1ccccc1)[C@H](Cl)C2	1.2
CC(C)[C@]12CCNC[C@H]1[C@H](Cc1ccccc1)[C@@H](Cl)C2	0.0

C6H9F2N (±0.4 kcal/mol)

isomer	relative enthalpy (kcal/mol)
C=C(C)N1C[C@H]1C(F)F	7.0
C=C(C)[C@H]1C[N@]1C(F)F	4.3
C=CN[C@H](C=C)C(F)F	0.6
C=CCC/N=C/C(F)F	0.0

C13H17N3O5 (±0.3 kcal/mol)

isomer	relative enthalpy (kcal/mol)
C=C(N)OCN1C[C@H]([N+](=O)[O-])O[C@@H]1[C@H](O)c1ccccc1	2.4
C=C(N)OCN1C[C@H]([N+](=O)[O-])O[C@@H]1[C@@H](O)c1ccccc1	1.2
C=C(N)OCN1C[C@H]([N+](=O)[O-])O[C@H]1[C@@H](O)c1ccccc1	0.9
C=C(N)OCN1C[C@H]([N+](=O)[O-])O[C@H]1[C@H](O)c1ccccc1	0.0

C12H17ClN6O2S (±0.3 kcal/mol)

isomer	relative enthalpy (kcal/mol)
CN[C@H]1C[C@](Cl)(NO)S[C@]1(C#N)[C@H](O)c1cccnc1NN	2.9
CN[C@H]1C[C@](Cl)(NO)S[C@]1(C#N)[C@@H](O)c1cccnc1NN	2.1
CN[C@H]1C[C@](Cl)(NO)S[C@@]1(C#N)[C@H](O)c1cccnc1NN	0.1
CN[C@H]1C[C@@](Cl)(NO)S[C@]1(C#N)[C@H](O)c1cccnc1NN	0.0

C17H27N5O2 (±1 kcal/mol)

isomer	relative enthalpy (kcal/mol)
C#CN(N)[C@]1(OC)CC[C@@H]2CC[C@H](C#N)[C@H](/C(C)=N\O)[C@@]2(C)CN1	110.6
Cc1nnc(C#N)nc1C(C)(C)CCN[C@]1(OCC(C)(C)C)CO1	58.0
CC(C)(C)C(C)(C)/C(=C/[C@H](O)n1ccc(CCO)c1)c1nnn[nH]1	40.9
N#C[C@H]1CN[C@@H](N[C@]23CCC[C@H]2CCO3)[C@H]1NC(=O)[C@H]1CCCN1	0.0

C4H10O2SSi (±0.4 kcal/mol)

isomer	relative enthalpy (kcal/mol)
C=CC[SiH2]S(C)(=O)=O	38.8
C=C[SiH2]CS(C)(=O)=O	34.0
CSC[SiH2]CC(=O)O	0.0